Calculated conformers (gas phase, atoms numbered as in the SMILES, hydrogens last, ±0.4 kJ/mol):

OCCC/C=C/Br

| conformer | shape | ΔE (kJ/mol) |
| --- | --- | --- |
| 1 | H8-O1-C2-C3 178°; O1-C2-C3-C4 -60°; C2-C3-C4-C5 -64°; C3-C4-C5-C6 115° | 0.0 |
| 2 | H8-O1-C2-C3 -65°; O1-C2-C3-C4 75°; C2-C3-C4-C5 -63°; C3-C4-C5-C6 120° | 2.4 |
| 3 | H8-O1-C2-C3 180°; O1-C2-C3-C4 61°; C2-C3-C4-C5 177°; C3-C4-C5-C6 117° | 2.5 |
| 4 | H8-O1-C2-C3 178°; O1-C2-C3-C4 -62°; C2-C3-C4-C5 179°; C3-C4-C5-C6 118° | 2.5 |
| 5 | H8-O1-C2-C3 66°; O1-C2-C3-C4 61°; C2-C3-C4-C5 180°; C3-C4-C5-C6 118° | 3.6 |

OCCC/C=C\Br

| conformer | shape | ΔE (kJ/mol) |
| --- | --- | --- |
| 1 | H8-O1-C2-C3 81°; O1-C2-C3-C4 -64°; C2-C3-C4-C5 -66°; C3-C4-C5-C6 107° | 0.0 |
| 2 | H8-O1-C2-C3 66°; O1-C2-C3-C4 -74°; C2-C3-C4-C5 66°; C3-C4-C5-C6 -119° | 5.5 |
| 3 | H8-O1-C2-C3 177°; O1-C2-C3-C4 -63°; C2-C3-C4-C5 178°; C3-C4-C5-C6 109° | 5.6 |
| 4 | H8-O1-C2-C3 176°; O1-C2-C3-C4 56°; C2-C3-C4-C5 56°; C3-C4-C5-C6 92° | 5.9 |
| 5 | H8-O1-C2-C3 -179°; O1-C2-C3-C4 179°; C2-C3-C4-C5 -67°; C3-C4-C5-C6 111° | 6.7 |

CC(C)C[SiH2][N+](=O)[O-]

| conformer | shape | ΔE (kJ/mol) |
| --- | --- | --- |
| 1 | C1-C2-C4-Si5 -58°; C2-C4-Si5-N6 -46°; C4-Si5-N6-O7 118° | 0.0 |
| 2 | C1-C2-C4-Si5 -179°; C2-C4-Si5-N6 -80°; C4-Si5-N6-O7 -48° | 0.1 |
| 3 | C1-C2-C4-Si5 -71°; C2-C4-Si5-N6 -78°; C4-Si5-N6-O7 135° | 2.1 |
| 4 | C1-C2-C4-Si5 179°; C2-C4-Si5-N6 -161°; C4-Si5-N6-O7 50° | 3.0 |
| 5 | C1-C2-C4-Si5 62°; C2-C4-Si5-N6 180°; C4-Si5-N6-O7 89° | 6.0 |

CC(=O)OC(=O)C[Si](C)(C)C

| conformer | shape | ΔE (kJ/mol) |
| --- | --- | --- |
| 1 | C1-C2-O4-C5 36°; C2-O4-C5-O6 12°; O4-C5-C7-Si8 92°; C5-C7-Si8-C9 -175° | 0.0 |
| 2 | C1-C2-O4-C5 -38°; C2-O4-C5-O6 -13°; O4-C5-C7-Si8 -91°; C5-C7-Si8-C9 59° | 0.0 |
| 3 | C1-C2-O4-C5 171°; C2-O4-C5-O6 147°; O4-C5-C7-Si8 108°; C5-C7-Si8-C9 -12° | 0.1 |
| 4 | C1-C2-O4-C5 173°; C2-O4-C5-O6 155°; O4-C5-C7-Si8 103°; C5-C7-Si8-C9 100° | 0.2 |